# Computed conformers (isolated molecules, atoms numbered as in the SMILES, hydrogens last, from a machine-learned potential, ±0.1 kcal/mol)

## CC[C@H]1CC[C@H](C(C)C)C[C@@H]1C(=O)O

conformer: shape | relative energy (kcal/mol)
1: C1-C2-C3-C4 63°; C5-C6-C7-C8 180°; C10-C11-C12-O13 -82°; C11-C12-O14-H36 -177°; C2 on C3 equatorial; C7 on C6 equatorial; C12 on C11 equatorial | 0.00
2: C1-C2-C3-C4 62°; C5-C6-C7-C8 -59°; C10-C11-C12-O13 -83°; C11-C12-O14-H36 -176°; C2 on C3 equatorial; C7 on C6 equatorial; C12 on C11 equatorial | 0.05
3: C1-C2-C3-C4 63°; C5-C6-C7-C8 -68°; C10-C11-C12-O13 110°; C11-C12-O14-H36 179°; C2 on C3 equatorial; C7 on C6 equatorial; C12 on C11 equatorial | 0.45
4: C1-C2-C3-C4 -66°; C5-C6-C7-C8 -67°; C10-C11-C12-O13 117°; C11-C12-O14-H36 180°; C2 on C3 equatorial; C7 on C6 equatorial; C12 on C11 equatorial | 0.77
5: C1-C2-C3-C4 172°; C5-C6-C7-C8 -58°; C10-C11-C12-O13 -72°; C11-C12-O14-H36 -176°; C2 on C3 equatorial; C7 on C6 equatorial; C12 on C11 equatorial | 1.18

## C=CC/C(=N\O)c1ccc(OC)cc1

1: C1-C2-C3-C4 -125°; C2-C3-C4-N5 -81°; C4-N5-O6-H20 -179°; C3-C4-C7-C8 -23°; C9-C10-O11-C12 -1° | 0.00
2: C1-C2-C3-C4 1°; C2-C3-C4-N5 -89°; C4-N5-O6-H20 -180°; C3-C4-C7-C8 163°; C9-C10-O11-C12 -179° | 0.08
3: C1-C2-C3-C4 -124°; C2-C3-C4-N5 -82°; C4-N5-O6-H20 -179°; C3-C4-C7-C8 -22°; C9-C10-O11-C12 -180° | 0.11
4: C1-C2-C3-C4 3°; C2-C3-C4-N5 -90°; C4-N5-O6-H20 -180°; C3-C4-C7-C8 162°; C9-C10-O11-C12 1° | 0.22
5: C1-C2-C3-C4 116°; C2-C3-C4-N5 82°; C4-N5-O6-H20 177°; C3-C4-C7-C8 -36°; C9-C10-O11-C12 180° | 0.86